# Reaction thermochemistry, computed (isolated molecules, 298.15 K, ±0.03 eV)

| reaction | reaction enthalpy (eV) | ΔG (eV) |
| --- | --- | --- |
| [N-]=[N+]=NC=COC(F)(F)F + Br -> [N-]=[N+]=NC(Br)COC(F)(F)F | -0.663 | -0.184 |